# Bonds broken and formed (computed, gas phase, 298.15 K, bond dissociation enthalpies in kcal/mol, from a machine-learned potential, ±0.6 kcal/mol)

NCNS(=O)(=O)c1cccc(C(N)=O)c1 + Cl (hydrogen chloride) → NCl + CNS(=O)(=O)c1cccc(C(N)=O)c1
Broken: N-C in NCNS(=O)(=O)c1cccc(C(N)=O)c1 83.6, Cl-H in Cl (hydrogen chloride) 103.0
Formed: N-Cl in NCl 61.3, C-H in CNS(=O)(=O)c1cccc(C(N)=O)c1 96.0
ΔH = 186.6 - 157.3 = 29.3 kcal/mol